## Computed enthalpies of homolysis (gas phase, 298.15 K, some bonds left out, ±0.5 kcal/mol)

### CC(CC=O)N[N+](=O)[O-]

bond: radicals formed, enthalpy of homolysis (kcal/mol)
C-H: [CH2]C(CC=O)N[N+](=O)[O-] + [H], 103.0
N-H: CC(CC=O)[N][N+](=O)[O-] + [H], 101.9
C-H: C[C](CC=O)N[N+](=O)[O-] + [H], 96.8
C-H: CC([CH]C=O)N[N+](=O)[O-] + [H], 92.8
C-N: C[CH]CC=O + [NH][N+](=O)[O-], 91.8
C-H: CC(C[C]=O)N[N+](=O)[O-] + [H], 90.0
C-C: [CH2]C(C)N[N+](=O)[O-] + [CH]=O, 84.9
C-C: [CH3] + O=CC[CH]N[N+](=O)[O-], 84.6
C-C: C[CH]N[N+](=O)[O-] + [CH2]C=O, 78.0
N-N: CC([NH])CC=O + O=[N+][O-], 51.6

### O=C(COC(F)(F)F)OO[N+](=O)[O-]

C-F: O=C(CO[C](F)F)OO[N+](=O)[O-] + [F], 127.6
C-O: [O]CC(=O)OO[N+](=O)[O-] + F[C](F)F, 103.4
C-H: O=C([CH]OC(F)(F)F)OO[N+](=O)[O-] + [H], 92.3
C-O: [CH2]C(=O)OO[N+](=O)[O-] + [O]C(F)(F)F, 87.9
O-O: [O]C(=O)COC(F)(F)F + [O][N+](=O)[O-], 30.0
N-O: [O]OC(=O)COC(F)(F)F + O=[N+][O-], 27.9